Bond dissociation enthalpy by substituent (computed, isolated molecules, 298.15 K, machine-learned potential, ±2 kJ/mol):

substituent: molecule | product | bond dissociation enthalpy (kJ/mol)
hydroxymethyl: COC(N)C(=O)NCCO | COC(N)C(=O)N[CH]CO + [H] | 396.6
ethynyl: C#CCNC(=O)C(N)OC | C#C[CH]NC(=O)C(N)OC + [H] | 342.2
fluoro: COC(N)C(=O)NCF | COC(N)C(=O)N[CH]F + [H] | 412.6
nitro: COC(N)C(=O)NC[N+](=O)[O-] | COC(N)C(=O)N[CH][N+](=O)[O-] + [H] | 375.3
phenyl: COC(N)C(=O)NCc1ccccc1 | COC(N)C(=O)N[CH]c1ccccc1 + [H] | 343.1
carbamoyl: COC(N)C(=O)NCC(N)=O | COC(N)C(=O)N[CH]C(N)=O + [H] | 363.4
ethyl: CCCNC(=O)C(N)OC | CC[CH]NC(=O)C(N)OC + [H] | 390.0
bromo: COC(N)C(=O)NCBr | COC(N)C(=O)N[CH]Br + [H] | 400.6

formyl: O=Cc1c[nH]c2cc(Cc3ccccc3)ccc12 | O=Cc1[c][nH]c2cc(Cc3ccccc3)ccc12 + [H] | 499.6
ethynyl: C#Cc1c[nH]c2cc(Cc3ccccc3)ccc12 | C#Cc1[c][nH]c2cc(Cc3ccccc3)ccc12 + [H] | 501.6
amino: Nc1c[nH]c2cc(Cc3ccccc3)ccc12 | Nc1[c][nH]c2cc(Cc3ccccc3)ccc12 + [H] | 461.5
fluoro: Fc1c[nH]c2cc(Cc3ccccc3)ccc12 | Fc1[c][nH]c2cc(Cc3ccccc3)ccc12 + [H] | 505.4
cyano: N#Cc1c[nH]c2cc(Cc3ccccc3)ccc12 | N#Cc1[c][nH]c2cc(Cc3ccccc3)ccc12 + [H] | 504.5
methoxy: COc1c[nH]c2cc(Cc3ccccc3)ccc12 | COc1[c][nH]c2cc(Cc3ccccc3)ccc12 + [H] | 476.7
mercapto: Sc1c[nH]c2cc(Cc3ccccc3)ccc12 | Sc1[c][nH]c2cc(Cc3ccccc3)ccc12 + [H] | 494.7
aminomethyl: NCc1c[nH]c2cc(Cc3ccccc3)ccc12 | NCc1[c][nH]c2cc(Cc3ccccc3)ccc12 + [H] | 498.3